Relaxed molecules, calculated positions (Å). Atoms in no particular order

atom  x (Å)   y (Å)   z (Å)
H1    -2.885  1.940   2.199
H2    0.865   -2.842  -2.741
H3    -0.825  1.650   3.802
C4    0.136   0.976   0.669
C5    -0.799  1.495   2.735
H6    -0.332  -2.037  -3.774
Cl7   0.848   -2.116  0.106
H8    2.096   0.480   0.058
H9    1.325   0.915   2.460
C10   1.107   0.564   -0.393
S11   -1.504  1.328   0.286
C12   -1.886  1.651   1.925
H13   1.149   1.293   -1.199
H14   -0.784  -2.618  -2.158
C15   0.010   -2.165  -2.752
C16   0.362   1.102   2.011
C17   0.741   -0.752  -1.021
N18   0.380   -0.869  -2.213

SMILES: C/N=C(\Cl)Cc1cccs1


atom  x (Å)   y (Å)   z (Å)
H1    -0.368  1.607   0.126
F2    -1.189  0.663   -2.084
C3    -0.966  0.707   0.274
F4    -2.507  -0.605  -0.946
Cl5   1.585   -1.631  2.418
H6    1.463   0.573   1.621
H7    -0.692  -1.373  0.726
C8    0.715   -0.192  1.813
H9    1.230   0.874   -1.718
N10   1.679   0.353   -0.977
C11   0.883   -0.819  -0.615
H12   -1.622  0.878   1.128
F13   -2.793  1.530   -0.944
H14   1.556   -1.607  -0.281
C15   -0.063  -0.500  0.544
C16   -1.863  0.567   -0.925
H17   0.310   -1.222  -1.452
H18   2.584   0.074   -1.326
H19   0.058   0.124   2.618

SMILES: NC[C@@H](CCl)CC(F)(F)F